Calculated conformers (gas phase, atoms numbered as in the SMILES, hydrogens last, ±0.4 kJ/mol):

**NN[C@]1(NC(=O)c2cccc(C(=O)O)c2)NC[C@H]2CCCC[C@H]21**

| conformer | shape | energy above the lowest (kJ/mol) |
| --- | --- | --- |
| 1 | H24-N1-N2-C3 153°; N1-N2-C3-N4 54°; N2-C3-N4-C5 40°; C3-N4-C5-O6 3°; N4-C5-C7-C8 26°; C17 on C18 equatorial; C3 on C23 axial; hydrogen bond N2-H···O6 2.21 Å | 0.0 |
| 2 | H24-N1-N2-C3 -152°; N1-N2-C3-N4 -45°; N2-C3-N4-C5 -59°; C3-N4-C5-O6 -9°; N4-C5-C7-C8 -164°; C17 on C18 axial; C3 on C23 equatorial | 15.6 |
| 3 | H24-N1-N2-C3 -152°; N1-N2-C3-N4 -45°; N2-C3-N4-C5 -60°; C3-N4-C5-O6 -9°; N4-C5-C7-C8 21°; C17 on C18 axial; C3 on C23 equatorial | 19.2 |
| 4 | H24-N1-N2-C3 30°; N1-N2-C3-N4 63°; N2-C3-N4-C5 -92°; C3-N4-C5-O6 3°; N4-C5-C7-C8 -154°; hydrogen bond N16-H···O6 2.06 Å | 19.5 |
| 5 | H24-N1-N2-C3 74°; N1-N2-C3-N4 52°; N2-C3-N4-C5 59°; C3-N4-C5-O6 7°; N4-C5-C7-C8 162° | 22.6 |

**NN[C@]1(NC(=O)c2cccc(C(=O)O)c2)NC[C@H]2CCCC[C@@H]21**

| conformer | shape | energy above the lowest (kJ/mol) |
| --- | --- | --- |
| 1 | H24-N1-N2-C3 -87°; N1-N2-C3-N4 83°; N2-C3-N4-C5 -176°; C3-N4-C5-O6 8°; N4-C5-C7-C8 -170°; C17 on C18 equatorial; C3 on C23 equatorial; hydrogen bond N1-H···N16 2.18 Å | 0.0 |
| 2 | H24-N1-N2-C3 -171°; N1-N2-C3-N4 65°; N2-C3-N4-C5 -175°; C3-N4-C5-O6 -4°; N4-C5-C7-C8 22°; C17 on C18 equatorial; C3 on C23 equatorial | 2.4 |
| 3 | H24-N1-N2-C3 93°; N1-N2-C3-N4 -38°; N2-C3-N4-C5 -59°; C3-N4-C5-O6 -10°; N4-C5-C7-C8 18°; C17 on C18 equatorial; C3 on C23 equatorial | 9.9 |
| 4 | H24-N1-N2-C3 -150°; N1-N2-C3-N4 -37°; N2-C3-N4-C5 -58°; C3-N4-C5-O6 -11°; N4-C5-C7-C8 20°; C17 on C18 equatorial; C3 on C23 equatorial | 11.5 |
| 5 | H24-N1-N2-C3 75°; N1-N2-C3-N4 61°; N2-C3-N4-C5 54°; C3-N4-C5-O6 -7°; N4-C5-C7-C8 154°; C17 on C18 equatorial; C3 on C23 equatorial; hydrogen bond N2-H···O6 2.23 Å | 18.7 |

**NN[C@]1(NC(=O)c2cccc(C(=O)O)c2)NC[C@@H]2CCCC[C@H]21**

| conformer | shape | energy above the lowest (kJ/mol) |
| --- | --- | --- |
| 1 | H24-N1-N2-C3 155°; N1-N2-C3-N4 55°; N2-C3-N4-C5 42°; C3-N4-C5-O6 3°; N4-C5-C7-C8 -22°; C17 on C18 equatorial; C3 on C23 equatorial; hydrogen bond N2-H···O6 2.19 Å | 0.0 |
| 2 | H24-N1-N2-C3 -83°; N1-N2-C3-N4 73°; N2-C3-N4-C5 -99°; C3-N4-C5-O6 -3°; N4-C5-C7-C8 -159°; C17 on C18 equatorial; C3 on C23 equatorial; hydrogen bond N16-H···O6 1.95 Å | 10.7 |
| 3 | H24-N1-N2-C3 85°; N1-N2-C3-N4 -59°; N2-C3-N4-C5 -61°; C3-N4-C5-O6 7°; N4-C5-C7-C8 166°; C17 on C18 equatorial; C3 on C23 equatorial; hydrogen bond N2-H···O6 2.19 Å | 12.8 |
| 4 | H24-N1-N2-C3 -74°; N1-N2-C3-N4 178°; N2-C3-N4-C5 -72°; C3-N4-C5-O6 -5°; N4-C5-C7-C8 24°; C17 on C18 equatorial; C3 on C23 equatorial; hydrogen bond N16-H···O6 2.16 Å | 13.3 |
| 5 | H24-N1-N2-C3 170°; N1-N2-C3-N4 49°; N2-C3-N4-C5 -174°; C3-N4-C5-O6 -5°; N4-C5-C7-C8 -160°; C17 on C18 equatorial; C3 on C23 equatorial | 18.7 |

**O=C(Br)Cc1ccc(Cl)cc1**

| conformer | shape | energy above the lowest (kJ/mol) |
| --- | --- | --- |
| 1 | O1-C2-C4-C5 -103°; C2-C4-C5-C6 -105° | 0.0 |
| 2 | O1-C2-C4-C5 0°; C2-C4-C5-C6 -88° | 1.2 |
| 3 | O1-C2-C4-C5 5°; C2-C4-C5-C6 108° | 1.3 |

**FC[C@@H]1CC[C@H](CCl)CC1**

| conformer | shape | energy above the lowest (kJ/mol) |
| --- | --- | --- |
| 1 | F1-C2-C3-C4 -176°; C5-C6-C7-Cl8 64°; C2 on C3 axial; C7 on C6 equatorial | 0.0 |
| 2 | F1-C2-C3-C4 -176°; C5-C6-C7-Cl8 -65°; C2 on C3 equatorial; C7 on C6 axial | 11.7 |
| 3 | F1-C2-C3-C4 -173°; C5-C6-C7-Cl8 178° | 18.2 |

**FC[C@@H]1CC[C@@H](CCl)CC1**

| conformer | shape | energy above the lowest (kJ/mol) |
| --- | --- | --- |
| 1 | F1-C2-C3-C4 -176°; C5-C6-C7-Cl8 -65°; C2 on C3 equatorial; C7 on C6 equatorial | 0.0 |
| 2 | F1-C2-C3-C4 -177°; C5-C6-C7-Cl8 62°; C2 on C3 equatorial; C7 on C6 equatorial | 1.5 |
| 3 | F1-C2-C3-C4 -173°; C5-C6-C7-Cl8 -169° | 24.3 |
| 4 | F1-C2-C3-C4 -173°; C5-C6-C7-Cl8 -58° | 24.8 |
| 5 | F1-C2-C3-C4 -173°; C5-C6-C7-Cl8 67° | 26.2 |